Bond lengths and angles (calculated, isolated molecules, atoms numbered as in the SMILES, hydrogens last):

CC(C)[C@H]1CC[C@@H]2CSC[C@H]2N1C=O:

bond,length (Å)
C1-C2,1.526
C2-C3,1.524
C2-C4,1.537
C4-C5,1.528
C5-C6,1.534
C6-C7,1.530
C7-C8,1.518
C8-S9,1.825
S9-C10,1.826
C10-C11,1.524
C11-N12,1.463
N12-C13,1.360
C13=O14,1.215
N12-C4,1.471
C11-C7,1.526

angle,value (degrees)
C1-C2-C3,110.1
C1-C2-C4,110.6
C3-C2-C4,110.5
C2-C4-C5,115.0
C2-C4-N12,113.2
C5-C4-N12,107.8
C4-C5-C6,112.2
C5-C6-C7,111.1
C6-C7-C8,115.2
C6-C7-C11,113.3
C8-C7-C11,104.9
C7-C8-S9,105.5
C8-S9-C10,94.0
S9-C10-C11,105.1

CC(C)[C@H]1CC[C@@H]2CSC[C@@H]2N1C=O:

bond,length (Å)
C1-C2,1.524
C2-C3,1.526
C2-C4,1.536
C4-C5,1.530
C5-C6,1.527
C6-C7,1.529
C7-C8,1.527
C8-S9,1.822
S9-C10,1.825
C10-C11,1.521
C11-N12,1.458
N12-C13,1.359
C13=O14,1.219
N12-C4,1.467
C11-C7,1.534

angle,value (degrees)
C1-C2-C3,110.1
C1-C2-C4,110.3
C3-C2-C4,110.4
C2-C4-C5,115.0
C2-C4-N12,111.8
C5-C4-N12,107.8
C4-C5-C6,111.9
C5-C6-C7,112.2
C6-C7-C8,114.2
C6-C7-C11,112.3
C8-C7-C11,105.3
C7-C8-S9,106.2
C8-S9-C10,93.5
S9-C10-C11,107.0

CC(C)[C@H]1CC[C@H]2Cc3c(CO)ncc(CO)c3[C@H]2C[C@@]1(Cl)Br:

bond,length (Å)
C1-C2,1.529
C2-C3,1.526
C2-C4,1.547
C4-C5,1.536
C5-C6,1.529
C6-C7,1.529
C7-C8,1.543
C8-C9,1.504
C9:C10,1.392
C10-C11,1.508
C11-O12,1.401
C10:N13,1.332
N13:C14,1.340
C14:C15,1.390
C15-C16,1.501
C16-O17,1.423
C15:C18,1.395
C18-C19,1.509
C19-C20,1.538
C20-C21,1.521
C21-Cl22,1.795
C21-Br23,1.967
C21-C4,1.531
C19-C7,1.551
C18:C9,1.386

angle,value (degrees)
C1-C2-C3,109.1
C1-C2-C4,115.1
C3-C2-C4,109.3
C2-C4-C5,114.8
C2-C4-C21,114.4
C5-C4-C21,112.0
C4-C5-C6,111.9
C5-C6-C7,118.5
C6-C7-C8,115.1
C6-C7-C19,119.7
C8-C7-C19,103.7
C7-C8-C9,101.7
C8-C9-C10,130.5
C8-C9-C18,110.3

CC(C)[C@H]1CC[C@H]2NCCC[C@]2(C)S1:

bond,length (Å)
C1-C2,1.529
C2-C3,1.523
C2-C4,1.541
C4-C5,1.531
C5-C6,1.526
C6-C7,1.519
C7-N8,1.458
N8-C9,1.461
C9-C10,1.527
C10-C11,1.528
C11-C12,1.535
C12-C13,1.528
C12-S14,1.825
S14-C4,1.827
C12-C7,1.541

angle,value (degrees)
C1-C2-C3,109.1
C1-C2-C4,109.9
C3-C2-C4,112.4
C2-C4-C5,114.0
C2-C4-S14,116.6
C5-C4-S14,109.8
C4-C5-C6,114.5
C5-C6-C7,112.0
C6-C7-N8,110.9
C6-C7-C12,113.3
N8-C7-C12,112.8
C7-N8-C9,111.7
N8-C9-C10,114.3
C9-C10-C11,110.6

CC(C)[C@H]1CC[C@H]2NCCC[C@@]2(C)S1:

bond,length (Å)
C1-C2,1.525
C2-C3,1.525
C2-C4,1.536
C4-C5,1.522
C5-C6,1.525
C6-C7,1.526
C7-N8,1.456
N8-C9,1.456
C9-C10,1.517
C10-C11,1.522
C11-C12,1.534
C12-C13,1.527
C12-S14,1.827
S14-C4,1.821
C12-C7,1.541

angle,value (degrees)
C1-C2-C3,110.5
C1-C2-C4,113.8
C3-C2-C4,111.5
C2-C4-C5,113.2
C2-C4-S14,110.0
C5-C4-S14,110.7
C4-C5-C6,112.4
C5-C6-C7,113.5
C6-C7-N8,108.9
C6-C7-C12,113.3
N8-C7-C12,111.0
C7-N8-C9,113.0
N8-C9-C10,108.8
C9-C10-C11,109.6

CC(C)[C@H]1CC[C@@H]2NCCC[C@]2(C)S1:

bond,length (Å)
C1-C2,1.525
C2-C3,1.525
C2-C4,1.535
C4-C5,1.521
C5-C6,1.521
C6-C7,1.528
C7-N8,1.467
N8-C9,1.462
C9-C10,1.526
C10-C11,1.530
C11-C12,1.533
C12-C13,1.529
C12-S14,1.828
S14-C4,1.818
C12-C7,1.545

angle,value (degrees)
C1-C2-C3,110.6
C1-C2-C4,111.6
C3-C2-C4,113.8
C2-C4-C5,113.5
C2-C4-S14,110.1
C5-C4-S14,109.8
C4-C5-C6,112.0
C5-C6-C7,113.9
C6-C7-N8,108.6
C6-C7-C12,114.2
N8-C7-C12,112.1
C7-N8-C9,113.8
N8-C9-C10,114.0
C9-C10-C11,110.8